**Molecules in contact, calculated (isolated molecules, best geometry found, against the relaxed molecules far apart, from a machine-learned potential, ±0.1 kcal/mol)**

pair: energy gained on contact (kcal/mol) | closest contact
C=C/C(C)=N/O with CC: 2.2 | H···H 2.59 Å
OB(O)CCF with FC(F)F: 2.5 | O···H 2.50 Å
C[C@@H]1CSCS1 with CF: 3.4 | H···F 2.55 Å
N#CC[C@@H]1C=N1 with F: 8.8 | N···H 1.81 Å
C#CCC(N)=S with CC(N)=O: 9.4 | H···O 1.87 Å
CCO with CC(N)=O: 10.6 | H···O 1.87 Å

21
C=C/C(C)=N/O and CC, energy gained on contact 2.2 kcal/mol
C 1.37 -1.69 1.45
C 1.46 -1.36 0.16
C 0.34 -1.22 -0.76
C -1.07 -1.52 -0.37
N 0.67 -0.79 -1.93
O -0.45 -0.64 -2.75
H 2.26 -1.75 2.07
H 0.42 -1.89 1.93
H 2.43 -1.15 -0.28
H -1.57 -2.06 -1.17
H -1.63 -0.60 -0.21
H -1.11 -2.11 0.54
H -0.06 -0.33 -3.57
C -0.79 1.89 1.20
C 0.03 2.39 0.02
H -1.84 1.80 0.95
H -0.44 0.91 1.54
H -0.71 2.57 2.05
H 1.08 2.47 0.27
H -0.31 3.37 -0.31
H -0.05 1.71 -0.83

17
OB(O)CCF and FC(F)F, energy gained on contact 2.5 kcal/mol
O 1.24 -1.53 0.44
B 1.02 -0.19 0.30
O 0.65 0.44 1.45
C 1.18 0.56 -1.08
C 0.28 1.77 -1.24
F 0.52 2.68 -0.20
H 1.46 -1.97 -0.38
H 0.54 1.38 1.31
H 0.97 -0.12 -1.92
H 2.22 0.88 -1.20
H -0.78 1.50 -1.19
H 0.46 2.31 -2.17
F -1.81 -0.89 0.05
C -1.89 -1.54 1.22
F -2.92 -1.02 1.90
F -2.16 -2.81 0.95
H -0.97 -1.44 1.77

19
C[C@@H]1CSCS1 and CF, energy gained on contact 3.4 kcal/mol
C 1.03 2.08 0.21
C 0.81 0.59 0.01
C 0.25 -0.10 1.25
S 0.35 -1.89 1.03
C 1.71 -1.90 -0.20
S 2.39 -0.24 -0.34
H 1.45 2.53 -0.69
H 1.71 2.26 1.04
H 0.07 2.56 0.42
H 0.14 0.41 -0.83
H -0.79 0.17 1.39
H 0.83 0.20 2.12
H 1.32 -2.24 -1.15
H 2.50 -2.56 0.14
C -2.77 -0.44 -0.90
F -2.48 0.83 -0.41
H -2.05 -1.14 -0.48
H -3.78 -0.70 -0.60
H -2.69 -0.41 -1.99